# Calculated enthalpies of isomers (gas phase, 298.15 K)

## C3H6O6S (±0.5 kcal/mol)

isomer,enthalpy above the lowest of these (kcal/mol)
COC(=O)COS(=O)(=O)O,12.6
CC(=O)OCOS(=O)(=O)O,6.9
O=C(O)CCOS(=O)(=O)O,0.0

## C4H6N2S (±0.17 kcal/mol)

isomer,enthalpy above the lowest of these (kcal/mol)
C/N=C(/C#N)CS,3.9
C/N=C(\C#N)CS,0.0

## C8H8N2O2 (±0.5 kcal/mol)

isomer,enthalpy above the lowest of these (kcal/mol)
C#C[C@@H](C)c1c[nH]c([N+](=O)[O-])c1,99.5
CC(=O)c1ccncc1/C=N/O,37.4
OCCc1ccc2nnoc2c1,33.7
CCOc1nncc2occc12,31.3
COc1ccc(OC)c(C#N)n1,21.5
Nc1occ2c(CO)nccc12,17.0
CCOc1cc2ocnc2cn1,4.1
O=C(O)c1cc2c(nn1)CCC2,0.0